## Enthalpies of isomers (computed, gas phase, 298.15 K, machine-learned potential, ±0.009 eV)

### C10H20N2O2S

isomer: enthalpy above the lowest of these (eV)
- OCC[C@]12CNCCC[C@@H]1N[C@@H](CO)S2: 0.000
- OCC[C@]12CNCCC[C@H]1N[C@@H](CO)S2: 0.029
- OCC[C@]12CNCCC[C@@H]1N[C@H](CO)S2: 0.043
- OCC[C@]12CNCCC[C@H]1N[C@H](CO)S2: 0.081

### C6H14N2

- CC(C)[C@H]1N[C@@H]1CN: 0.000
- CC(C)[C@H]1N[C@H]1CN: 0.037